Distorted molecules: computed positions (Å) and forces (kcal/mol/Å, ±0.2); atoms in the order of the SMILES, hydrogens last

C[C@@](N)(O)C(F)(F)F

Energy above the relaxed shape: 93.9 kcal/mol

atom x y z Fx Fy Fz
C1 0.516 1.156 -0.865 -1.4 13.1 193.4
C2 0.221 -0.212 0.169 30.2 200.8 -21.8
N3 0.076 -1.154 -0.670 -55.4 -240.5 -133.8
O4 1.193 -0.352 1.043 118.4 -58.3 2.0
C5 -0.993 0.097 0.830 9.7 0.4 225.3
F6 -0.829 1.293 1.867 -7.8 -78.3 -63.2
F7 -2.002 0.353 0.215 -85.8 26.6 -67.3
F8 -1.341 -1.107 1.686 17.6 65.1 -36.6
H9 -0.315 1.275 -1.374 -79.9 15.6 -75.5
H10 1.407 0.938 -1.237 77.5 -21.7 -54.3
H11 0.654 2.055 -0.131 -7.9 -35.8 -31.7
H12 -0.227 -2.128 -0.222 20.3 62.1 -23.6
H13 -0.526 -1.066 -1.534 27.8 9.5 38.0
H14 1.972 -0.850 0.491 -63.4 41.4 49.0

O=C(O)CCC(=O)OCc1ccc(Cl)cc1

Energy above the relaxed shape: 32.9 kcal/mol

atom x y z Fx Fy Fz
O1 -0.769 -3.900 -1.422 -63.2 -21.4 36.7
C2 0.007 -3.519 -2.204 107.8 -84.6 10.5
O3 1.087 -4.367 -2.594 -24.7 45.0 -15.3
C4 0.197 -2.217 -2.658 -67.0 80.0 -98.3
C5 -0.742 -1.244 -2.004 -14.9 8.6 19.2
C6 -0.353 -1.042 -0.560 20.1 32.1 -15.6
O7 0.779 -1.233 -0.139 -43.1 -3.5 -0.3
O8 -1.354 -0.367 0.082 23.2 -34.1 0.7
C9 -1.037 -0.153 1.444 -33.6 71.5 29.0
C10 -0.343 1.184 1.634 44.8 13.6 3.1
C11 1.095 1.211 1.696 -17.8 57.6 -5.5
C12 1.746 2.454 1.810 -45.0 11.3 9.3
C13 0.938 3.648 1.903 78.1 -25.6 -13.6
Cl14 1.735 5.141 2.023 18.4 22.7 4.3
C15 -0.375 3.675 1.734 -79.0 -18.8 16.9
C16 -1.009 2.416 1.722 -22.8 -23.1 -20.6
H17 0.944 -5.212 -2.196 -7.8 -17.8 11.1
H18 -0.191 -2.210 -3.750 18.8 -5.6 28.5
H19 1.145 -1.782 -2.732 38.6 -4.5 5.7
H20 -0.736 -0.262 -2.485 11.0 -0.5 1.9
H21 -1.802 -1.495 -2.052 4.0 -11.7 0.8
H22 -0.427 -0.886 1.878 14.2 -31.4 4.7
H23 -1.983 -0.038 2.010 6.7 -14.1 -13.3
H24 1.718 0.381 1.527 5.5 -27.7 0.4
H25 2.815 2.584 1.846 1.8 -5.3 0.2
H26 -0.999 4.593 1.780 18.1 -17.5 -3.0
H27 -2.101 2.363 1.643 7.9 4.8 2.6

C=C(C)CC(=O)OO

Energy above the relaxed shape: 7.3 kcal/mol

atom x y z Fx Fy Fz
C1 0.515 -0.885 1.842 -44.6 58.1 -45.0
C2 -0.220 -0.697 0.694 21.5 -34.2 35.9
C3 -0.525 -1.859 -0.236 18.8 37.8 21.2
C4 -0.774 0.642 0.329 45.9 -5.8 -14.4
C5 0.013 1.203 -0.825 7.8 8.8 -19.7
O6 0.040 0.810 -1.971 -4.8 -2.8 8.9
O7 0.774 2.269 -0.453 -6.8 -8.2 5.0
O8 1.565 2.741 -1.556 6.0 13.7 18.6
H9 0.646 0.020 2.466 6.3 -23.7 -2.5
H10 0.845 -1.852 2.089 12.8 -18.7 11.9
H11 -0.118 -1.626 -1.192 2.3 -0.3 -21.7
H12 -0.058 -2.717 0.153 12.2 -26.8 7.7
H13 -1.564 -2.021 -0.295 -29.2 -3.6 -5.9
H14 -0.651 1.309 1.127 -1.2 22.0 28.7
H15 -1.775 0.567 0.051 -39.0 -1.4 -12.5
H16 1.243 2.175 -2.260 -8.2 -15.0 -16.1

C#CC[C@@H](/C=C\C)OC=C

Energy above the relaxed shape: 184.0 kcal/mol

atom x y z Fx Fy Fz
C1 0.544 -3.540 1.408 -174.1 172.7 -71.9
C2 -0.463 -2.582 0.977 300.2 -365.7 153.1
C3 -1.130 -1.544 0.740 -116.6 131.3 -228.8
C4 -0.340 -0.486 -0.246 225.1 -212.4 150.8
C5 0.787 0.109 0.582 0.3 -105.4 -38.2
C6 0.662 1.206 1.187 64.0 173.3 60.1
C7 -0.416 2.317 1.075 170.6 74.9 117.5
O8 0.162 -1.062 -1.347 -17.6 -78.3 -27.9
C9 0.323 -0.323 -2.458 85.8 -27.2 9.0
C10 0.436 1.017 -2.300 10.1 24.7 -82.1
H11 1.041 -4.352 1.925 -9.0 6.4 -10.8
H12 -2.087 -1.836 -0.113 49.0 10.6 48.5
H13 -1.633 -0.956 1.359 -39.4 48.2 80.3
H14 -0.943 0.102 -0.447 -235.5 235.7 -75.0
H15 1.700 -0.463 0.839 -19.6 -1.3 -19.3
H16 1.726 1.605 1.642 -67.6 -20.7 -10.6
H17 -0.653 2.600 2.144 -8.6 -12.5 -25.9
H18 0.057 3.357 0.740 -22.6 -56.1 -0.3
H19 -1.159 1.992 0.579 -129.8 -38.5 -82.8
H20 0.980 -1.138 -3.179 -52.3 73.0 30.2
H21 0.028 1.734 -1.586 2.4 -21.5 4.5
H22 0.870 1.539 -3.196 -14.8 -10.9 19.4

N#CCC(=O)/N=C/c1ccncc1

Energy above the relaxed shape: 117.5 kcal/mol

atom x y z Fx Fy Fz
N1 -1.945 -3.369 0.227 -21.2 17.3 -38.6
C2 -2.422 -2.650 -0.573 122.9 -214.6 192.9
C3 -2.841 -1.644 -1.204 -170.6 129.7 -132.9
C4 -2.409 -0.322 -0.837 -48.1 170.7 -77.1
O5 -3.119 0.812 -1.050 64.9 -138.9 39.1
N6 -1.032 -0.239 -0.831 13.4 31.4 44.6
C7 -0.628 0.566 0.094 81.5 -37.8 10.3
C8 0.884 0.712 0.474 -197.4 82.9 67.2
C9 1.322 1.532 1.461 -10.7 29.8 56.0
C10 2.701 1.662 1.671 -27.1 33.7 53.3
N11 3.616 1.120 0.914 35.5 -65.2 -75.0
C12 3.239 0.271 -0.189 -188.3 137.4 175.5
C13 1.706 0.228 -0.291 260.7 -191.2 -251.3
H14 -2.688 -1.842 -2.247 12.7 15.2 -23.5
H15 -3.966 -1.698 -1.216 15.1 9.7 5.5
H16 -1.230 0.948 0.855 -35.8 20.3 18.0
H17 0.536 2.017 2.075 23.3 -2.5 -2.2
H18 3.036 2.271 2.614 -9.1 -25.4 -47.8
H19 3.902 -0.100 -0.797 78.2 -45.7 -70.9
H20 1.440 -0.480 -1.245 0.1 43.2 56.8

COCCc1cccc(C(C)C)c1

Energy above the relaxed shape: 65.9 kcal/mol

atom x y z Fx Fy Fz
C1 -3.852 2.164 -2.199 0.0 0.1 0.6
O2 -3.199 0.918 -2.247 0.8 -0.9 0.4
C3 -1.914 0.986 -1.671 0.8 1.6 0.2
C4 -1.274 -0.386 -1.753 7.9 1.7 -8.8
C5 0.109 -0.371 -1.162 -109.7 -35.5 116.5
C6 1.259 -0.134 -1.638 -53.4 55.9 -340.0
C7 2.487 -0.027 -1.391 144.2 0.4 96.5
C8 2.658 -0.257 -0.029 29.3 -0.8 23.7
C9 1.564 -0.547 0.784 1.4 -0.3 1.9
C10 1.747 -0.807 2.262 -0.6 0.1 -0.1
C11 1.016 0.236 3.105 0.0 -0.8 1.0
C12 1.301 -2.218 2.640 0.6 0.3 0.7
C13 0.298 -0.598 0.199 -23.4 -8.8 29.8
H14 -4.826 2.041 -2.663 0.0 -0.1 -0.2
H15 -3.986 2.501 -1.166 0.1 -0.1 0.0
H16 -3.287 2.927 -2.743 0.1 0.1 -0.3
H17 -1.984 1.308 -0.624 0.0 0.0 -0.1
H18 -1.298 1.723 -2.203 0.0 -0.4 0.0
H19 -1.907 -1.099 -1.223 2.8 0.3 0.9
H20 -1.238 -0.693 -2.799 1.4 0.5 -0.6
H21 1.090 0.091 -3.016 8.3 -12.1 76.1
H22 3.345 0.191 -2.012 -11.7 -0.2 -6.6
H23 3.648 -0.217 0.405 0.9 -0.8 4.6
H24 2.817 -0.722 2.472 -0.3 0.0 -0.2
H25 1.195 0.065 4.167 0.0 0.2 -0.4
H26 1.345 1.243 2.857 0.2 0.5 -0.1
H27 -0.060 0.183 2.935 0.0 0.0 -0.1
H28 1.490 -2.408 3.697 -0.2 -0.1 -0.3
H29 0.233 -2.345 2.463 -0.2 0.0 0.0
H30 1.831 -2.967 2.054 0.0 0.0 0.0
H31 -0.566 -0.829 0.811 0.5 -0.7 4.8

C#CCCC(=O)OCCC

Energy above the relaxed shape: 233.5 kcal/mol

atom x y z Fx Fy Fz
C1 5.163 0.120 0.180 699.1 134.2 -97.4
C2 4.170 -0.051 0.288 -864.1 -212.9 198.6
C3 2.783 -0.670 1.116 -14.8 -45.9 -123.9
C4 1.559 -0.049 0.379 106.2 80.1 -131.3
C5 0.212 -0.457 0.581 100.3 -93.3 160.1
O6 0.152 -1.319 1.596 -52.9 65.2 -93.7
O7 -0.510 0.253 -0.124 -155.0 18.2 7.7
C8 -2.150 -0.088 0.506 89.9 -100.0 -52.4
C9 -2.969 0.643 -0.350 -55.3 66.2 -29.4
C10 -2.916 0.377 -1.788 50.5 2.5 -69.5
H11 5.964 0.546 -0.176 96.7 31.3 -25.7
H12 2.533 -2.019 0.844 34.3 96.7 28.1
H13 2.602 -0.428 2.143 25.0 -3.0 15.2
H14 1.699 -0.152 -0.953 -0.9 -1.4 83.9
H15 1.646 1.172 0.313 -7.3 -65.2 16.1
H16 -1.947 -1.161 0.194 -28.1 24.0 14.2
H17 -2.127 -0.063 1.545 5.7 19.5 36.8
H18 -2.835 1.696 -0.222 13.4 20.8 6.9
H19 -4.020 0.637 -0.312 -38.2 -19.8 49.3
H20 -2.936 -0.716 -2.012 -26.7 16.6 -0.2
H21 -3.678 1.110 -2.384 49.4 -50.6 27.0
H22 -1.816 0.506 -2.008 -27.2 16.6 -20.6

COc1ccc(/C(O)=C\C(=O)CC(F)F)cc1

Energy above the relaxed shape: 252.8 kcal/mol

atom x y z Fx Fy Fz
C1 -4.135 1.266 -2.212 -54.5 -133.9 -11.0
O2 -3.806 -0.194 -1.843 -247.8 70.8 -62.3
C3 -2.686 -0.436 -1.528 143.0 -64.5 64.3
C4 -2.323 -1.640 -1.003 7.2 -118.0 66.8
C5 -1.073 -2.073 -0.421 -98.3 85.3 -66.7
C6 -0.167 -1.061 -0.428 151.9 -51.9 -41.1
C7 1.422 -1.593 -0.277 -133.2 -7.7 -1.4
O8 1.741 -2.841 -0.640 -79.4 -34.1 -94.9
C9 2.140 -0.988 0.574 122.0 69.6 119.5
C10 1.829 0.263 1.457 433.6 -229.8 -8.2
O11 0.920 0.770 1.344 -429.3 254.1 -11.3
C12 3.125 0.887 2.277 -40.3 -259.7 19.8
C13 2.826 2.067 2.855 379.2 11.2 -180.4
F14 3.890 2.282 3.660 -14.7 50.5 15.5
F15 2.872 2.813 1.564 4.3 35.0 43.4
C16 -0.265 0.136 -1.114 -104.4 4.4 40.2
C17 -1.750 0.453 -1.477 229.7 180.6 -22.1
H18 -3.829 1.882 -1.484 14.4 49.4 64.2
H19 -5.212 1.075 -2.346 14.3 25.6 -5.3
H20 -3.537 1.336 -3.037 18.3 23.9 -59.5
H21 -3.070 -2.409 -0.719 -4.8 16.4 -25.0
H22 -1.104 -3.083 -0.243 21.4 -45.4 27.6
H23 0.964 -3.117 -1.383 74.2 21.4 65.8
H24 3.134 -1.322 0.927 -10.3 -12.5 -20.2
H25 4.040 0.650 1.744 0.1 23.0 0.7
H26 3.203 0.106 3.278 -4.0 34.2 -58.6
H27 2.036 2.223 3.119 -356.1 80.3 148.8
H28 0.542 0.818 -0.777 -22.5 3.5 -33.8
H29 -1.751 1.642 -1.879 -13.8 -81.8 25.2